**Geometry (computed, gas phase, Å, at the energy minimum)**

38
C11H19BrFN3O2S
C -0.0781 0.9788 5.2497
C -0.2186 1.5752 3.8716
H -2.3857 -2.2896 -1.9635
F 1.4289 -1.5038 -3.0418
H 0.1508 -3.4826 -2.7444
H -2.2111 0.2365 1.2388
H -1.2201 2.2184 1.3456
O -1.1198 2.3366 3.5809
C -0.6062 1.4308 0.9213
H 1.4734 0.5843 3.3210
H 2.7545 0.6956 1.4655
H -0.3639 -3.0050 -1.1158
H 0.9354 0.6489 5.4685
H -1.3034 -2.4497 -4.6585
C 0.7848 1.5110 1.5965
C -0.7927 -0.7145 -3.4560
S -0.5228 1.8306 -0.8617
Br 1.4299 3.3917 1.4546
C -1.7286 -1.8688 -3.8388
H 2.4156 1.8486 -0.7073
H 1.4480 -0.4281 1.0830
C 0.7673 0.6714 -1.3698
H 2.7696 0.1282 -0.9195
C 1.8070 0.5942 0.9338
C 0.1713 -1.3674 -2.4559
H -0.2560 -0.2811 -4.2968
H -2.7202 -1.5379 -4.1358
N -1.7973 -2.7354 -2.6579
N -1.2054 0.1477 1.2293
C -0.4224 -2.7537 -2.1711
N 0.7268 1.1607 2.9759
H -0.3905 1.7171 5.9813
H -1.3555 0.0682 -2.9486
H -0.9594 -0.5357 0.5262
H 0.9709 0.9085 -2.4136
H -0.7464 0.1215 5.3187
C 2.0324 0.8414 -0.5493
O 0.3379 -0.6926 -1.2562
SMILES: CC(=O)N[C@@]1(Br)CC[C@@H](O[C@]2(F)CCNC2)S[C@H]1N

38
C11H19BrFN3O2S
C -1.0560 -2.4734 -1.0730
H -2.4481 0.5469 -0.2695
C -0.1532 3.9734 1.0468
H 1.2723 5.0222 -0.2104
O -0.7650 -1.4217 -0.2183
F -2.2728 -2.1894 -1.6930
H -1.3077 1.8222 -0.7098
N -0.0574 -4.6186 -0.6235
H -1.7809 1.7485 1.7560
H -1.1484 0.1007 1.8120
H 1.1434 -4.6462 -2.3633
H 1.1803 -0.3709 1.5131
H 0.7571 -4.3323 -0.0931
H 3.3964 0.4785 0.7680
C 0.1675 -4.2970 -2.0363
H 2.9180 1.1529 2.1823
C -0.0039 -2.7769 -2.1466
C -0.5360 -0.1664 -0.8481
C -1.1821 -3.7654 -0.2537
C 0.3344 1.5828 1.4983
N 0.6201 2.8457 0.9358
N 2.7182 1.0995 1.1898
Br 0.6040 1.6525 3.5092
H 1.5902 2.9567 0.6756
H -2.1132 -4.2513 -0.5456
H 0.9933 5.7243 1.3899
C 0.5170 5.2277 0.5449
C -1.4128 0.8767 -0.1778
H -0.7716 -0.2262 -1.9107
H -0.2414 5.8912 0.1422
H -1.2059 -3.5581 0.8122
C -1.0800 1.0594 1.2986
C 1.3757 0.5759 1.0058
H 0.9274 -2.2787 -1.8805
H -0.5934 -4.8109 -2.6256
O -1.2730 3.9724 1.5160
H -0.3270 -2.4334 -3.1269
S 1.2146 0.3063 -0.7910
SMILES: CC(=O)N[C@@]1(Br)CC[C@H](O[C@@]2(F)CCNC2)S[C@H]1N

24
C7H13BrN2O
C 0.3816 1.6678 -1.1173
N -0.2114 0.3346 -1.0756
C 0.4929 1.6408 1.3713
H 1.1391 1.7305 2.2441
H 1.0353 -3.5052 -0.5407
Br -2.6565 1.1599 0.2563
H 0.9460 1.7470 -2.0443
O -1.3956 -3.5701 -0.0403
C 1.2807 1.8740 0.0884
H 1.6902 2.8836 0.0643
H 2.1189 1.1756 0.0331
H -0.7360 0.1039 -1.9077
C -0.7988 -2.5289 -0.2292
N -1.4695 -1.3330 -0.0458
H -0.2895 2.3956 1.4642
H -2.3869 -1.4595 0.3512
C -0.9183 -0.0107 0.0675
H -0.8075 0.1010 2.1956
H 1.2354 -1.7560 -0.2444
H 0.6385 -0.5065 1.3964
C 0.6254 -2.5170 -0.7204
H 0.6353 -2.3152 -1.7899
C -0.1428 0.2576 1.3493
H -0.4064 2.4303 -1.1260
SMILES: CC(=O)N[C@@]1(Br)CCCCN1

32
C10H17BrN2O2
H -1.0508 -0.0182 -2.0232
H -0.3210 -2.5912 2.1020
H 2.1454 -3.0453 2.2040
H 3.6961 -1.3711 1.1749
H -4.0099 1.6905 -2.4983
H 0.7503 -0.9359 -1.1388
H -1.1794 -1.0838 0.3566
H 2.7496 -2.2035 -0.0448
O -2.0521 2.8462 -1.2468
C -0.9254 1.1757 1.4833
Br 1.3402 2.0754 -1.8615
H -3.0881 0.2205 -2.8902
H -0.5218 2.7279 0.2328
C -0.1890 -0.9158 0.7986
H 1.7629 -1.4123 2.7315
C -3.0359 1.3013 -2.7783
C 1.7745 -2.0770 1.8662
H 0.3471 -2.9532 0.5132
C -2.0257 1.7381 -1.7480
C 2.6836 -1.4986 0.7908
N -1.0879 0.7902 -1.4248
N -0.0812 1.8564 0.5058
H 2.1610 0.5719 1.0955
H -1.9287 0.9652 1.0832
C 2.1623 -0.1573 0.2849
O -0.3339 -0.0252 1.8961
C 0.7404 -0.2838 -0.2579
H -2.7568 1.7420 -3.7345
C 0.1121 1.0542 -0.6627
C 0.3571 -2.2261 1.3305
H -1.0091 1.8156 2.3567
H 2.8142 0.2270 -0.4967
SMILES: CC(=O)N[C@@]1(Br)NCO[C@@H]2CCCC[C@@H]21

34
C12H15N3O4
H -3.2290 0.8353 -2.3950
H -1.2154 -0.3985 2.0654
H -0.8507 3.7443 1.7076
C -1.2674 0.4127 -3.1535
H -0.7854 1.1714 -2.5340
H -0.4633 -1.9983 1.8116
C 0.5429 -1.3219 -2.5209
C 0.8170 -1.0601 -1.1642
N -0.1993 -1.3795 -4.5738
N 0.6503 -2.3034 -4.4896
H 1.5936 1.5169 2.1176
C -2.5584 -0.0265 -2.4616
H 1.4138 -2.5657 3.4736
C 0.8863 -0.3549 1.4053
C -0.0756 1.8974 1.0197
C 0.0794 3.3714 1.2867
H 2.5563 -1.7291 1.6218
H -1.8950 0.0784 -0.6412
C 1.4422 -1.4728 3.4899
H 2.8321 -0.1695 2.3806
C -0.3027 -0.9751 2.1676
H -1.5051 0.8645 -4.1166
O -2.3213 -0.5907 -1.1929
O 1.1715 -2.3137 -3.1694
H 0.2430 3.8763 0.3369
C 2.0823 -0.9370 2.1943
C 0.8936 -0.7235 -0.0079
H 1.9463 -1.1453 4.3946
H -3.0538 -0.7943 -3.0548
H 0.9016 3.6011 1.9602
N 0.8754 1.0974 1.5569
C -0.3231 -0.7121 -3.3764
O -1.0019 1.4626 0.3489
O 0.1199 -0.9579 3.5129
SMILES: CC(=O)N[C@@]1(C#Cc2onnc2CCO)CCOC1

25
C8H12N2O3
H 0.7881 1.9433 2.9155
H 1.3366 0.9424 -0.6767
H -0.0195 -2.3982 -0.7547
C 0.4548 1.8728 1.8829
H -1.9010 -1.3948 -0.3029
H -0.4186 2.5084 1.7507
C -1.0515 -1.2529 0.3607
H -2.5342 -1.1843 1.9834
O -0.2372 -1.1826 -2.3650
C 0.6173 -0.3691 -2.0525
C -1.4572 -1.1975 1.8412
C 1.7442 -0.0013 -2.9809
H 1.2609 2.2392 1.2456
C 0.1144 0.4411 1.5604
H 2.2951 -0.9057 -3.2273
H 1.3117 0.3867 -3.9001
N 0.6352 0.2404 -0.8356
H 2.4263 0.7351 -2.5633
O -0.9383 0.0132 2.3911
H 0.9910 -0.2103 1.6742
O -0.1066 -2.2746 0.1984
C -0.4238 0.1597 0.1437
C -1.5069 1.1061 -0.1848
N -2.3552 1.8475 -0.4462
H -1.0256 -2.0647 2.3418
SMILES: CC(=O)N[C@@]1(C#N)[C@@H](O)CO[C@@H]1C